# Computed electron affinities of radicals (gas phase, 298.15 K, ±2 kJ/mol)

radical	anion	electron affinity (kJ/mol)
[NH]CN1CCCCC1	[NH-]CN1CCCCC1	97.4
[NH]N1CCC(Br)CC1	[NH-]N1CCC(Br)CC1	44.3
NN1CC[C](C(=O)O)CC1	NN1CC[C-](C(=O)O)CC1	164.7
NN1CCC(C([O])=O)CC1	NN1CCC(C(=O)[O-])CC1	340.9
[NH]N1CCC(C=O)CC1	[NH-]N1CCC(C=O)CC1	42.6
NN1CC[C](C=O)CC1	NN1CC[C-](C=O)CC1	170.2
[NH]N1CCC(F)CC1	[NH-]N1CCC(F)CC1	35.1
[NH]N1CCC(O)CC1	[NH-]N1CCC(O)CC1	30.7
NN1CCC([O])CC1	NN1CCC([O-])CC1	203.7
[NH]N1CCC(S)CC1	[NH-]N1CCC(S)CC1	34.1
NN1CCC([S])CC1	NN1CCC([S-])CC1	214.3
[NH]N1CCC([N+](=O)[O-])CC1	[NH-]N1CCC([N+](=O)[O-])CC1	61.7
[NH]N1CCC(c2ccccc2)CC1	[NH-]N1CCC(c2ccccc2)CC1	24.3
[O]C(=O)C1CCN(Br)CC1	O=C([O-])C1CCN(Br)CC1	358.8
O=C(O)[C]1CCN(Br)CC1	O=C(O)[C-]1CCN(Br)CC1	185.3
[O]C(=O)C1CCN(C(=O)O)CC1	O=C([O-])C1CCN(C(=O)O)CC1	362.3
O=C(O)[C]1CCN(C(=O)O)CC1	O=C(O)[C-]1CCN(C(=O)O)CC1	184.5
[O]C(=O)N1CCC(C(=O)O)CC1	O=C(O)C1CCN(C(=O)[O-])CC1	351.3